Relaxed molecules: calculated positions (bohr); atoms in the order of the SMILES, hydrogens last

atom x y z
C1 2.053 7.388 5.435
S2 -1.217 6.857 4.614
C3 -0.906 4.106 2.737
C4 0.407 4.156 0.451
C5 0.600 1.992 -1.014
C6 -0.549 -0.265 -0.260
C7 -0.355 -2.565 -1.836
C8 -0.063 -4.941 -0.722
C9 0.117 -7.104 -2.199
C10 0.009 -6.928 -4.819
C11 -0.280 -4.574 -5.949
C12 -0.460 -2.411 -4.469
C13 -1.886 -0.291 2.012
C14 -2.054 1.864 3.505
H15 3.189 7.744 3.761
H16 2.805 5.782 6.471
H17 2.088 9.056 6.638
H18 1.280 5.895 -0.176
H19 1.670 2.047 -2.755
H20 0.066 -5.089 1.313
H21 0.362 -8.925 -1.304
H22 0.150 -8.609 -5.969
H23 -0.383 -4.420 -7.982
H24 -0.728 -0.591 -5.362
H25 -2.830 -2.002 2.611
H26 -3.084 1.821 5.269

Bonds of each atom but hydrogen, with their lengths:
C1: S2 3.413, H15 2.054, H16 2.054, H17 2.057
S2: C1 3.413, C3 3.345
C3: S2 3.345, C4 2.637, C14 2.633
C4: C3 2.637, C5 2.620, H18 2.044
C5: C4 2.620, C6 2.642, H19 2.044
C6: C5 2.642, C7 2.795, C13 2.636
C7: C6 2.795, C8 2.640, C12 2.640
C8: C7 2.640, C9 2.625, H20 2.044
C9: C8 2.625, C10 2.628, H21 2.044
C10: C9 2.628, C11 2.627, H22 2.042
C11: C10 2.627, C12 2.627, H23 2.041
C12: C7 2.640, C11 2.627, H24 2.045
C13: C6 2.636, C14 2.627, H25 2.044
C14: C3 2.633, C13 2.627, H26 2.043

Aromatic bonds: C3:C4, C3:C14, C4:C5, C5:C6, C6:C13, C7:C8, C7:C12, C8:C9, C9:C10, C10:C11, C11:C12, C13:C14

SMILES: CSc1ccc(-c2ccccc2)cc1

atom x y z
F1 -5.805 -5.418 -6.037
C2 -4.613 -4.562 -3.961
C3 -3.200 -6.240 -2.537
C4 -1.974 -5.339 -0.399
C5 -2.147 -2.806 0.322
C6 -0.775 -1.856 2.629
C7 2.097 -2.122 2.432
C8 3.240 -0.632 0.234
C9 2.776 2.170 0.413
C10 3.723 3.565 2.443
C11 3.285 6.146 2.651
C12 1.879 7.325 0.787
F13 1.447 9.823 0.973
C14 0.912 6.021 -1.255
C15 1.375 3.437 -1.423
C16 -3.596 -1.184 -1.165
C17 -4.844 -2.044 -3.316
H18 -3.079 -8.197 -3.103
H19 -0.871 -6.638 0.733
H20 -1.426 -2.894 4.290
H21 -1.261 0.123 2.935
H22 2.943 -1.494 4.207
H23 2.595 -4.113 2.214
H24 2.460 -1.330 -1.542
H25 5.272 -0.990 0.173
H26 4.827 2.628 3.888
H27 4.018 7.238 4.211
H28 -0.166 7.014 -2.675
H29 0.631 2.387 -3.014
H30 -3.755 0.784 -0.635
H31 -5.975 -0.800 -4.472

Bonds of each atom but hydrogen, with their lengths:
F1: C2 2.542
C2: F1 2.542, C3 2.615, C17 2.610
C3: C2 2.615, C4 2.624, H18 2.041
C4: C3 2.624, C5 2.639, H19 2.046
C5: C4 2.639, C6 2.847, C16 2.635
C6: C5 2.847, C7 2.891, H20 2.064, H21 2.061
C7: C6 2.891, C8 2.891, H22 2.064, H23 2.064
C8: C7 2.891, C9 2.846, H24 2.061, H25 2.064
C9: C8 2.846, C10 2.639, C15 2.634
C10: C9 2.639, C11 2.626, H26 2.046
C11: C10 2.626, C12 2.616, H27 2.040
C12: C11 2.616, F13 2.542, C14 2.609
F13: C12 2.542
C14: C12 2.609, C15 2.631, H28 2.041
C15: C9 2.634, C14 2.631, H29 2.046
C16: C5 2.635, C17 2.631, H30 2.044
C17: C2 2.610, C16 2.631, H31 2.040

Aromatic bonds: C2:C3, C2:C17, C3:C4, C4:C5, C5:C16, C9:C10, C9:C15, C10:C11, C11:C12, C12:C14, C14:C15, C16:C17

SMILES: Fc1ccc(CCCc2ccc(F)cc2)cc1

atom x y z
C1 1.796 2.358 -3.149
C2 -0.445 1.314 -2.691
C3 -1.684 1.229 -0.159
N4 -0.377 2.553 1.883
C5 -0.286 0.516 3.484
O6 0.400 0.280 5.635
C7 -1.386 -1.243 1.454
Si8 0.836 -3.773 0.325
H9 2.873 3.244 -1.656
H10 2.608 2.330 -5.021
H11 -1.491 0.423 -4.213
H12 -3.669 1.774 -0.316
H13 -0.195 4.409 2.256
H14 -3.177 -2.067 2.050
H15 0.803 -5.851 2.179
H16 3.417 -2.762 0.085
H17 -0.024 -4.737 -2.148

Bonds of each atom but hydrogen, with their lengths:
C1: C2 2.514, H9 2.043, H10 2.041
C2: C1 2.514, C3 2.820, H11 2.050
C3: C2 2.820, N4 2.762, C7 2.967, H12 2.064
N4: C3 2.762, C5 2.592, H13 1.902
C5: N4 2.592, O6 2.270, C7 2.903
O6: C5 2.270
C7: C3 2.967, C5 2.903, Si8 3.551, H14 2.060
Si8: C7 3.551, H15 2.785, H16 2.782, H17 2.790

Double bonds: C1=C2, C5=O6

SMILES: C=C[C@@H]1NC(=O)[C@@H]1[SiH3]

atom x y z
C1 1.154 4.845 -2.866
S2 0.841 1.498 -3.411
C3 -1.911 0.858 -1.496
C4 -1.433 0.964 1.346
C5 0.398 -1.052 2.188
Br6 1.273 -0.546 5.733
O7 -0.791 -3.424 1.870
C8 0.714 -5.344 1.122
F9 -0.677 -7.409 1.039
F10 1.676 -4.936 -1.175
F11 2.653 -5.727 2.673
H12 -0.571 5.827 -3.405
H13 2.694 5.492 -4.063
H14 1.623 5.264 -0.909
H15 -3.394 2.192 -2.009
H16 -2.548 -1.020 -2.046
H17 -0.672 2.797 1.887
H18 -3.201 0.699 2.373
H19 2.170 -0.975 1.155

Bonds of each atom but hydrogen, with their lengths:
C1: S2 3.405, H12 2.057, H13 2.055, H14 2.056
S2: C1 3.405, C3 3.413
C3: S2 3.413, C4 2.884, H15 2.060, H16 2.058
C4: C3 2.884, C5 2.851, H17 2.057, H18 2.062
C5: C4 2.851, Br6 3.686, O7 2.672, H19 2.053
Br6: C5 3.686
O7: C5 2.672, C8 2.552
C8: O7 2.552, F9 2.491, F10 2.524, F11 2.512
F9: C8 2.491
F10: C8 2.524
F11: C8 2.512

C5 [C@@H]: H19, Br6, O7 clockwise seen from C4

SMILES: CSCC[C@@H](Br)OC(F)(F)F

atom x y z
C1 1.062 3.660 1.803
C2 1.542 1.467 0.010
C3 -0.924 0.283 -0.879
N4 -0.396 -1.673 -2.730
C5 -0.765 -3.973 -2.152
C6 -1.731 -4.844 0.268
N7 -2.482 -5.565 2.192
H8 0.029 3.039 3.473
H9 2.829 4.503 2.430
H10 -0.050 5.132 0.885
H11 2.676 0.018 0.942
H12 2.607 2.097 -1.638
H13 -1.998 -0.423 0.744
H14 -2.062 1.713 -1.831
H15 -0.337 -5.437 -3.514

Bonds of each atom but hydrogen, with their lengths:
C1: C2 2.873, H8 2.060, H9 2.056, H10 2.061
C2: C1 2.873, C3 2.876, H11 2.063, H12 2.061
C3: C2 2.876, N4 2.744, H13 2.070, H14 2.061
N4: C3 2.744, C5 2.400
C5: N4 2.400, C6 2.747, H15 2.045
C6: C5 2.747, N7 2.188
N7: C6 2.188

Double bond: N4=C5
Triple bond: C6#N7

N4=C5 Z: C3 and C6 on the same side

SMILES: CCC/N=C\C#N

atom x y z
O1 -2.619 -2.871 -0.128
C2 -0.807 -2.548 1.207
O3 0.103 -4.306 2.788
C4 0.766 -0.163 1.243
C5 -0.641 2.137 0.257
C6 0.227 2.231 -2.492
N7 2.538 0.656 -2.590
N8 2.858 -0.610 -0.653
H9 -0.918 -5.801 2.560
H10 1.644 0.053 3.085
H11 -2.673 1.920 0.422
H12 -0.051 3.821 1.277
H13 -1.120 1.373 -3.792
H14 0.697 4.107 -3.182

Bonds of each atom but hydrogen, with their lengths:
O1: C2 2.274
C2: O1 2.274, O3 2.533, C4 2.857
O3: C2 2.533, H9 1.825
C4: C2 2.857, C5 2.871, N8 2.859, H10 2.052
C5: C4 2.871, C6 2.884, H11 2.050, H12 2.055
C6: C5 2.884, N7 2.798, H13 2.059, H14 2.053
N7: C6 2.798, N8 2.336
N8: C4 2.859, N7 2.336

Double bonds: O1=C2, N7=N8

SMILES: O=C(O)[C@@H]1CCN=N1